# Calculated conformers (gas phase, atoms numbered as in the SMILES, hydrogens last, ±0.4 kJ/mol)

## CC(=O)c1csc(C(F)(F)F)n1

conformer: shape, energy above the lowest (kJ/mol)
1: C1-C2-C4-C5 -180°; S6-C7-C8-F9 59°, 0.0
2: C1-C2-C4-C5 1°; S6-C7-C8-F9 -180°, 17.5

## C=CCSCNC(C)=O

1: C1-C2-C3-S4 111°; C2-C3-S4-C5 -74°; C3-S4-C5-N6 -80°; S4-C5-N6-C7 105°; C5-N6-C7-C8 -173°, 0.0
2: C1-C2-C3-S4 110°; C2-C3-S4-C5 -76°; C3-S4-C5-N6 -76°; S4-C5-N6-C7 111°; C5-N6-C7-C8 -176°, 0.1
3: C1-C2-C3-S4 129°; C2-C3-S4-C5 -87°; C3-S4-C5-N6 66°; S4-C5-N6-C7 -104°; C5-N6-C7-C8 175°, 4.2
4: C1-C2-C3-S4 129°; C2-C3-S4-C5 -88°; C3-S4-C5-N6 65°; S4-C5-N6-C7 -103°; C5-N6-C7-C8 175°, 4.4
5: C1-C2-C3-S4 -1°; C2-C3-S4-C5 179°; C3-S4-C5-N6 -68°; S4-C5-N6-C7 104°; C5-N6-C7-C8 -174°, 12.4

## FCOCCl

1: F1-C2-O3-C4 -67°; C2-O3-C4-Cl5 -71°, 0.0
2: F1-C2-O3-C4 83°; C2-O3-C4-Cl5 -81°, 10.8

## C[C@@]1(C(F)F)C[C@H]2CCN[C@H]2N(B(O)O)C1

1: C1-C2-C3-F4 175°; C11-N12-B13-O14 -169°; N12-B13-O14-H30 -177°; N12-B13-O15-H31 6°; hydrogen bond O15-H···N10 1.95 Å, 0.0
2: C1-C2-C3-F4 175°; C11-N12-B13-O14 12°; N12-B13-O14-H30 5°; N12-B13-O15-H31 -178°; hydrogen bond O14-H···N10 1.95 Å, 0.6
3: C1-C2-C3-F4 55°; C11-N12-B13-O14 11°; N12-B13-O14-H30 -176°; N12-B13-O15-H31 15°; C1 on C2 equatorial; C3 on C2 axial; C8 on C7 equatorial; N10 on C11 axial; B13 on N12 equatorial, 14.5

## O=C(O)[C@@H](NCO)OC(F)(F)F

1: O1-C2-O3-H13 0°; O1-C2-C4-N5 87°; C2-C4-N5-C6 -81°; C4-N5-C6-O7 75°; N5-C6-O7-H18 -66°; hydrogen bond O7-H···O1 2.14 Å, 0.0
2: O1-C2-O3-H13 -2°; O1-C2-C4-N5 -8°; C2-C4-N5-C6 -100°; C4-N5-C6-O7 -70°; N5-C6-O7-H18 -50°, 0.2
3: O1-C2-O3-H13 -173°; O1-C2-C4-N5 102°; C2-C4-N5-C6 48°; C4-N5-C6-O7 46°; N5-C6-O7-H18 55°; hydrogen bond O3-H···O7 1.91 Å, 1.1
4: O1-C2-O3-H13 3°; O1-C2-C4-N5 -111°; C2-C4-N5-C6 57°; C4-N5-C6-O7 -83°; N5-C6-O7-H18 -51°, 2.5
5: O1-C2-O3-H13 2°; O1-C2-C4-N5 131°; C2-C4-N5-C6 -80°; C4-N5-C6-O7 59°; N5-C6-O7-H18 77°, 10.3

## O/N=C(/CC(F)(F)F)[C@@H]1CO1

1: H12-O1-N2-C3 -179°; N2-C3-C4-C5 -98°; C3-C4-C5-F6 64°; N2-C3-C9-C10 -102°, 0.0
2: H12-O1-N2-C3 -179°; N2-C3-C4-C5 77°; C3-C4-C5-F6 178°; N2-C3-C9-C10 -142°, 0.1
3: H12-O1-N2-C3 -178°; N2-C3-C4-C5 89°; C3-C4-C5-F6 -180°; N2-C3-C9-C10 -115°, 0.1
4: H12-O1-N2-C3 -178°; N2-C3-C4-C5 -111°; C3-C4-C5-F6 -111°; N2-C3-C9-C10 -115°, 8.8
5: H12-O1-N2-C3 179°; N2-C3-C4-C5 105°; C3-C4-C5-F6 -61°; N2-C3-C9-C10 30°, 17.5